# Reaction enthalpies from bond strengths (calculated, gas phase, 298.15 K, bond dissociation enthalpies in kJ/mol, machine-learned potential, ±3 kJ/mol)

CN(C)c1cc(C(F)F)cc(C(F)(F)F)c1C#N + chloromethane (CCl) -> methane (C) + CN(C)c1c(Cl)c(C(F)F)cc(C(F)(F)F)c1C#N
Broken: H-C in CN(C)c1cc(C(F)F)cc(C(F)(F)F)c1C#N 476.4, C-Cl in chloromethane (CCl) 349.7
Formed: H-C in methane (C) 438.0, C-Cl in CN(C)c1c(Cl)c(C(F)F)cc(C(F)(F)F)c1C#N 383.9
ΔH = 826.1 - 821.9 = 4.2 kJ/mol

CN(C)c1cc(C(N)=O)cc(N)c1F + chlorine (ClCl) -> hydrogen chloride (Cl) + CN(CCl)c1cc(C(N)=O)cc(N)c1F
Broken: H-C in CN(C)c1cc(C(N)=O)cc(N)c1F 386.7, Cl-Cl in chlorine (ClCl) 242.0
Formed: H-Cl in hydrogen chloride (Cl) 431.1, C-Cl in CN(CCl)c1cc(C(N)=O)cc(N)c1F 338.8
ΔH = 628.7 - 769.9 = -141.2 kJ/mol